Effects of one substituent, computed (isolated molecules, 298.15 K, from a machine-learned potential, ±0.02 eV)

Bond dissociation enthalpy:

substituent: molecule | product | bond dissociation enthalpy (eV)
ethynyl: C#CCCCCCc1ccccc1 | C#C[CH2] + [CH2]CCCc1ccccc1 | 3.406
dimethylamino: CN(C)CCCCCc1ccccc1 | [CH2]N(C)C + [CH2]CCCc1ccccc1 | 3.496
cyano: N#CCCCCCc1ccccc1 | [CH2]C#N + [CH2]CCCc1ccccc1 | 3.626
cyclopropyl: c1ccc(CCCCCC2CC2)cc1 | [CH2]CCCc1ccccc1 + [CH2]C1CC1 | 3.742
isopropyl: CC(C)CCCCCc1ccccc1 | [CH2]C(C)C + [CH2]CCCc1ccccc1 | 3.836

Deprotonation enthalpy:

substituent: molecule | product | deprotonation enthalpy (eV)
nitro: N#CCC(O)C(=O)C[N+](=O)[O-] | N#CC[C-](O)C(=O)C[N+](=O)[O-] | 14.519
4-chlorophenyl: N#CCC(O)C(=O)Cc1ccc(Cl)cc1 | N#CC[C-](O)C(=O)Cc1ccc(Cl)cc1 | 14.949
methoxycarbonyl: COC(=O)CC(=O)C(O)CC#N | COC(=O)CC(=O)[C-](O)CC#N | 15.051
4-methoxyphenyl: COc1ccc(CC(=O)C(O)CC#N)cc1 | COc1ccc(CC(=O)[C-](O)CC#N)cc1 | 15.142
allyl: C=CCCC(=O)C(O)CC#N | C=CCCC(=O)[C-](O)CC#N | 15.149

Proton affinity:

substituent: molecule | product | proton affinity (eV)
fluoro: COc1cccc(NC(=O)CF)c1 | COc1cccc(NC(=[OH+])CF)c1 | 9.080
methyl: CCC(=O)Nc1cccc(OC)c1 | CCC(=[OH+])Nc1cccc(OC)c1 | 9.302
mercapto: COc1cccc(NC(=O)CS)c1 | COc1cccc(NC(=[OH+])CS)c1 | 9.314
isopropyl: COc1cccc(NC(=O)CC(C)C)c1 | COc1cccc(NC(=[OH+])CC(C)C)c1 | 9.386
cyclopropyl: COc1cccc(NC(=O)CC2CC2)c1 | COc1cccc(NC(=[OH+])CC2CC2)c1 | 9.462